A relaxed molecule: computed positions (pm); atoms in the order of the SMILES, hydrogens last

# O=C1N[C@H](C2CC2)[C@@H]1CF

Bonds of each atom but hydrogen, with their lengths:
O1: C2 120.3
C2: O1 120.3, N3 136.5, C8 154.1
N3: C2 136.5, C4 146.9, H11 100.7
C4: N3 146.9, C5 149.5, C8 155.9, H12 109.2
C5: C4 149.5, C6 150.6, C7 149.9, H13 108.1
C6: C5 150.6, C7 150.2, H14 107.9, H15 108.0
C7: C5 149.9, C6 150.2, H16 107.9, H17 107.8
C8: C2 154.1, C4 155.9, C9 150.1, H18 108.9
C9: C8 150.1, F10 138.9, H19 108.9, H20 109.0
F10: C9 138.9

Angles: O1–C2–N3 133°, O1–C2–C8 135°, N3–C2–C8 91°, C2–N3–C4 96°, N3–C4–C5 115°, N3–C4–C8 87°, C5–C4–C8 119°, C4–C5–C6 118°, C4–C5–C7 118°, C6–C5–C7 60°, C5–C6–C7 60°, C5–C7–C6 60°, C2–C8–C4 86°, C2–C8–C9 114°, C4–C8–C9 119°, C8–C9–F10 110°

C4 [C@H]: H12, C5, C8 anticlockwise seen from N3

20
O=C1N[C@H](C2CC2)[C@@H]1CF
O -299.8 -139.7 115.7
C -199.3 -108.0 57.7
N -79.7 -170.3 36.5
C -18.8 -61.1 -40.6
C 107.4 -5.3 16.9
C 238.7 -59.5 -33.0
C 194.5 78.8 -71.4
C -152.4 16.5 -20.1
C -151.7 143.3 60.3
F -100.7 247.5 -16.0
H -47.4 -262.4 61.1
H -2.5 -87.9 -145.2
H 103.1 21.3 121.6
H 319.5 -69.5 37.8
H 235.1 -136.2 -109.0
H 161.1 94.7 -172.8
H 245.0 162.9 -26.7
H -208.5 31.1 -112.3
H -90.2 134.6 149.8
H -253.4 169.5 89.5